**Geometry and vibrations, calculated (gas phase, Å, at the energy minimum)**

**c1cc(C2CCC2)cc(C2CC2)c1, C13H16**

29
C13H16
C -2.277 -1.123 -0.641
C -1.049 -1.498 -1.177
C 0.120 -0.852 -0.782
C 1.445 -1.248 -1.355
C 2.624 -1.605 -0.414
C 3.578 -0.962 -1.443
C 2.368 -0.178 -1.992
C 0.025 0.177 0.158
C -1.195 0.567 0.704
C -1.233 1.669 1.696
C -2.214 1.637 2.841
C -2.398 2.627 1.733
C -2.353 -0.100 0.292
H -3.179 -1.632 -0.953
H -0.997 -2.297 -1.905
H 1.301 -2.062 -2.068
H 2.575 -1.013 0.499
H 2.763 -2.652 -0.154
H 3.931 -1.696 -2.165
H 4.427 -0.396 -1.067
H 2.289 -0.019 -3.065
H 2.253 0.777 -1.479
H 0.924 0.692 0.477
H -0.266 2.097 1.919
H -2.886 0.792 2.883
H -1.878 2.002 3.799
H -2.186 3.665 1.936
H -3.193 2.452 1.024
H -3.317 0.180 0.698

Frequencies (harmonic, cm-1): 41, 50, 92, 120, 161, 179, 239, 311, 348, 356, 383, 476, 528, 566, 621, 650, 714, 719, 785, 785, 808, 812, 830, 889, 900, 910, 921, 936, 939, 954, 971, 990, 1014, 1036, 1041, 1051, 1065, 1074, 1104, 1133, 1141, 1187, 1194, 1204, 1207, 1228, 1242, 1253, 1260, 1261, 1275, 1285, 1320, 1348, 1373, 1416, 1476, 1480, 1484, 1492, 1515, 1521, 1531, 1635, 1657, 3053, 3060, 3064, 3068, 3115, 3121, 3134, 3145, 3148, 3157, 3169, 3170, 3177, 3196, 3231, 3244
Zero-point energy: 668 kJ/mol
Entropy at 298.15 K (vibrations below 60 cm^-1 counted as 60): 445.2 J/(mol K)
Rotational constants (GHz): 1.618, 0.434, 0.372

**c1ccc(-c2cccc(C3CC3)c2)cc1, C15H14**

29
C15H14
C 2.585 -0.765 3.509
C 1.502 0.101 3.400
C 0.682 0.058 2.280
C 0.928 -0.852 1.248
C 0.058 -0.898 0.053
C -0.295 -2.120 -0.526
C -1.109 -2.149 -1.650
C -1.579 -0.965 -2.207
C -1.242 0.267 -1.647
C -1.744 1.517 -2.267
C -0.857 2.736 -2.356
C -2.031 2.735 -1.426
C -0.422 0.281 -0.517
C 2.018 -1.719 1.370
C 2.839 -1.676 2.490
H 3.224 -0.731 4.380
H 1.292 0.806 4.192
H -0.172 0.719 2.212
H 0.051 -3.043 -0.081
H -1.385 -3.097 -2.089
H -2.211 -0.994 -3.084
H -2.407 1.358 -3.105
H 0.129 2.647 -1.925
H -0.915 3.334 -3.252
H -1.839 2.653 -0.367
H -2.890 3.333 -1.689
H -0.126 1.226 -0.078
H 2.234 -2.415 0.571
H 3.682 -2.349 2.563

Frequencies (harmonic, cm-1): 44, 64, 80, 96, 156, 181, 270, 307, 342, 370, 393, 413, 469, 516, 552, 620, 624, 634, 708, 712, 715, 770, 788, 806, 832, 842, 860, 900, 913, 934, 938, 940, 990, 992, 1005, 1013, 1018, 1042, 1052, 1064, 1075, 1090, 1100, 1112, 1134, 1173, 1188, 1198, 1201, 1207, 1243, 1288, 1308, 1326, 1348, 1358, 1418, 1455, 1476, 1487, 1509, 1525, 1543, 1622, 1635, 1650, 1657, 3143, 3147, 3168, 3169, 3174, 3177, 3180, 3186, 3190, 3197, 3201, 3208, 3230, 3243
Zero-point energy: 639 kJ/mol
Entropy at 298.15 K (vibrations below 60 cm^-1 counted as 60): 458.3 J/(mol K)
Rotational constants (GHz): 1.170, 0.353, 0.287

**Brc1ccc(C2CCC2)cc1, C10H11Br**

22
C10H11Br
Br -4.506 2.215 -0.896
C -2.864 1.404 -0.428
C -1.993 1.000 -1.432
C -0.788 0.406 -1.081
C -0.438 0.207 0.257
C 0.861 -0.434 0.629
C 1.254 -1.803 0.017
C 2.721 -1.323 -0.002
C 2.191 0.125 0.062
C -1.336 0.624 1.239
C -2.549 1.222 0.909
H -2.254 1.149 -2.469
H -0.113 0.093 -1.867
H 0.935 -0.495 1.716
H 0.858 -1.898 -0.994
H 1.003 -2.697 0.583
H 3.338 -1.603 -0.852
H 3.236 -1.595 0.918
H 2.039 0.533 -0.938
H 2.729 0.853 0.665
H -1.086 0.479 2.282
H -3.236 1.539 1.679

Frequencies (harmonic, cm-1): 40, 76, 97, 188, 197, 234, 304, 366, 414, 430, 527, 551, 641, 680, 723, 759, 788, 836, 841, 895, 926, 938, 948, 966, 982, 1022, 1030, 1043, 1099, 1107, 1141, 1199, 1206, 1229, 1251, 1255, 1261, 1272, 1286, 1306, 1325, 1383, 1440, 1485, 1492, 1517, 1529, 1617, 1642, 3057, 3061, 3066, 3070, 3118, 3123, 3136, 3177, 3178, 3210, 3211
Zero-point energy: 478 kJ/mol
Entropy at 298.15 K (vibrations below 60 cm^-1 counted as 60): 420.1 J/(mol K)
Rotational constants (GHz): 3.481, 0.283, 0.273